**Tautomers (computed, isolated molecules, 298.15 K, ±0.6 kcal/mol)**

{"tautomer_a": "C=C(O)Oc1cc2cccc(S)c2[nH]1", "tautomer_b": "CC(=O)Oc1cc2cccc(S)c2[nH]1", "delta_h_a_to_b_kcal_per_mol": -26.2, "delta_g_a_to_b_kcal_per_mol": -26.8}